# Enthalpies of isomers, calculated (gas phase, 298.15 K, ±0.03 eV)

## C11H8ClF3

isomer,relative enthalpy (eV)
C=C(Cl)/C=C/c1ccc(C(F)(F)F)cc1,0.000
C=C(/C=C/C(F)(F)F)c1ccc(Cl)cc1,0.113
FC(F)(F)CC=C=Cc1ccc(Cl)cc1,0.529
FC(F)(F)c1ccc([C@H]2[C@@H]3[C@H](Cl)[C@H]23)cc1,1.310

## C7H12O3S3

isomer,relative enthalpy (eV)
C=C[C@H](S/C=C/S(C)(=O)=O)[S@](C)=O,0.000
C=C[C@H](S/C=C/[S@](C)=O)S(C)(=O)=O,0.063